## Computed electron affinities of radicals (gas phase, 298.15 K, from a machine-learned potential, ±2 kJ/mol)

radical               anion                  electron affinity (kJ/mol)
c1cc2c(cn1)CCCCC[N]2  c1cc2c(cn1)CCCCC[N-]2  190.4